Calculated geometry (gas phase, Å, at the energy minimum):

C[C@H](c1ccncc1N)[C@@]1(Cc2ccn[nH]2)c2oncc2C[C@@H]1Br, C17H18BrN5O:

Rotational constants (GHz): 0.317, 0.186, 0.142

42
C17H18BrN5O
C 0.2450 0.6286 2.6686
C -0.0804 1.0651 1.2351
C -1.5732 1.2626 1.0787
C -2.4786 0.2743 1.4660
C -3.8432 0.4871 1.3455
N -4.3620 1.6228 0.8690
C -3.5054 2.5660 0.4970
C -2.1112 2.4519 0.5705
N -1.3126 3.5409 0.2036
C 0.5085 0.1063 0.1660
C 2.0415 -0.0131 0.3580
C 2.7345 -0.9369 -0.5885
C 2.8643 -2.3116 -0.5807
C 3.5899 -2.6128 -1.7481
N 3.8976 -1.5160 -2.4352
N 3.3727 -0.5170 -1.7067
C -0.0935 -1.2639 0.1095
O -0.2629 -2.1910 1.0545
N -0.7182 -3.3605 0.4064
C -0.7720 -3.0721 -0.8732
C -0.3799 -1.7326 -1.1206
C -0.0346 -0.7253 -2.1755
C 0.0674 0.5266 -1.2760
Br 1.1252 1.9712 -2.0518
H -0.2856 1.2705 3.3691
H 1.3080 0.7122 2.8828
H -0.0617 -0.4001 2.8537
H 0.4060 2.0306 1.0738
H -2.1251 -0.6640 1.8704
H -4.5478 -0.2777 1.6419
H -3.9373 3.4838 0.1104
H -1.8281 4.2543 -0.2875
H -0.4733 3.3088 -0.3052
H 2.2175 -0.3844 1.3654
H 2.4766 0.9863 0.3014
H 2.4811 -2.9910 0.1610
H 3.9062 -3.5739 -2.1152
H 3.4390 0.4262 -2.0447
H -1.0941 -3.8458 -1.5502
H 0.9142 -0.9658 -2.6560
H -0.7900 -0.5836 -2.9455
H -0.9248 0.9632 -1.1975

C[C@H](c1ccncc1NO)[C@]1(Cl)CCC[C@H]1S[C@H](O)C(=O)OC#N, C15H18ClN3O4S:

Rotational constants (GHz): 0.262, 0.220, 0.188

42
C15H18ClN3O4S
C -2.0456 2.5330 -0.1082
C -1.1604 1.3556 0.2923
C 0.2975 1.6091 -0.0260
C 0.7136 2.0369 -1.2820
C 2.0689 2.1832 -1.5519
N 3.0233 1.9436 -0.6533
C 2.6351 1.5732 0.5709
C 1.3000 1.4056 0.9367
N 0.9341 0.9197 2.2198
O 2.0457 0.7791 3.0852
C -1.6816 0.0042 -0.2506
Cl -1.8073 0.0634 -2.0441
C -3.0904 -0.3125 0.2930
C -3.1188 -1.8258 0.4366
C -1.7492 -2.1024 1.0420
C -0.7880 -1.1966 0.2419
S -0.0018 -2.2750 -0.9895
C 1.4448 -1.3227 -1.5788
O 1.3280 -0.7261 -2.8231
C 2.5566 -2.3514 -1.6128
O 2.9586 -2.9103 -2.5720
O 3.1495 -2.7104 -0.3667
C 2.7111 -2.1876 0.7280
N 2.3916 -1.7584 1.7555
H -2.0349 2.6868 -1.1846
H -3.0771 2.3652 0.1974
H -1.6898 3.4438 0.3713
H -1.2490 1.2315 1.3740
H -0.0064 2.2187 -2.0650
H 2.3998 2.4874 -2.5355
H 3.4117 1.3921 1.2975
H 0.3206 1.5670 2.6978
H 2.2330 -0.1674 3.0099
H -3.8681 0.0950 -0.3469
H -3.1883 0.1411 1.2836
H -3.9408 -2.1778 1.0566
H -3.2030 -2.2959 -0.5450
H -1.7353 -1.7831 2.0860
H -1.4487 -3.1480 1.0145
H 0.0062 -0.8221 0.8842
H 1.6573 -0.5416 -0.8486
H 1.2977 -1.4203 -3.4903

C[C@H](c1ccncc1NO)[C@]1(Cl)CCC[C@@H]1S[C@@H](O)C(=O)OC#N, C15H18ClN3O4S:

Rotational constants (GHz): 0.283, 0.198, 0.147

42
C15H18ClN3O4S
C -0.7330 0.3207 -2.6799
C -0.5104 0.0783 -1.1806
C 0.6842 -0.8412 -0.9846
C 0.6077 -2.2095 -0.7374
C 1.7691 -2.9597 -0.5920
N 2.9947 -2.4484 -0.6816
C 3.0877 -1.1398 -0.9247
C 1.9809 -0.3095 -1.0833
N 2.1464 1.1039 -1.2109
O 3.4714 1.4727 -1.5462
C -1.8092 -0.3064 -0.4671
Cl -2.5374 -1.7936 -1.2506
C -2.9032 0.7604 -0.5394
C -3.9308 0.3523 0.5339
C -3.2231 -0.6787 1.4431
C -1.7368 -0.6142 1.0430
S -1.1299 0.7540 2.0945
C 0.6641 0.9014 1.8716
O 1.0442 2.0492 1.1731
C 1.2922 1.0014 3.2624
O 0.8055 0.8926 4.3264
O 2.7061 1.2909 3.2520
C 3.3741 1.3424 2.1538
N 4.0606 1.3798 1.2214
H -1.4763 1.0975 -2.8478
H 0.1916 0.6270 -3.1696
H -1.0661 -0.5944 -3.1640
H -0.2581 1.0415 -0.7240
H -0.3456 -2.7047 -0.6617
H 1.7049 -4.0218 -0.3952
H 4.0810 -0.7248 -0.9925
H 1.5907 1.4676 -1.9749
H 3.8776 1.6372 -0.6791
H -3.3358 0.8239 -1.5337
H -2.4509 1.7229 -0.2965
H -4.8129 -0.0894 0.0772
H -4.2548 1.2226 1.1002
H -3.3580 -0.4697 2.5024
H -3.5939 -1.6824 1.2538
H -1.1857 -1.5236 1.2682
H 1.0393 -0.0184 1.4111
H 1.4782 1.7902 0.3294

C[C@H](c1ccncc1S(N)(=O)=O)[C@H]1NC[C@H]2CCCC[C@@H]2S1, C15H23N3O2S2:

Rotational constants (GHz): 0.461, 0.137, 0.131

45
C15H23N3O2S2
C 1.2858 2.8418 -0.7889
C 1.3519 1.4350 -0.1991
C 2.6110 0.7174 -0.6238
C 2.9069 0.5717 -1.9763
C 4.0539 -0.1003 -2.3731
N 4.9366 -0.6335 -1.5258
C 4.6696 -0.4972 -0.2277
C 3.5398 0.1586 0.2613
S 3.3436 0.1953 2.0149
N 3.3822 1.8038 2.3646
O 2.0260 -0.2434 2.3601
O 4.4929 -0.4353 2.5774
C 0.1324 0.5914 -0.5869
N 0.2726 -0.7520 -0.1257
C -0.7711 -1.6652 -0.5669
C -2.2116 -1.1188 -0.5345
C -3.1914 -2.2650 -0.2827
C -4.6331 -1.7861 -0.1775
C -4.7586 -0.7324 0.9163
C -3.8213 0.4377 0.6397
C -2.3723 -0.0252 0.5146
S -1.3794 1.4408 0.0850
H 1.2223 2.8176 -1.8767
H 0.4107 3.3691 -0.4121
H 2.1728 3.4090 -0.5107
H 1.3300 1.5213 0.8836
H 2.2416 0.9748 -2.7268
H 4.2777 -0.2173 -3.4257
H 5.3767 -0.9259 0.4676
H 4.2919 2.0862 2.7023
H 2.6414 2.0375 3.0115
H 0.0312 0.5687 -1.6754
H 0.4124 -0.7762 0.8764
H -0.7082 -2.5445 0.0757
H -0.5402 -1.9989 -1.5821
H -2.4502 -0.6633 -1.5025
H -3.0850 -3.0104 -1.0746
H -2.9121 -2.7598 0.6537
H -5.2957 -2.6288 0.0238
H -4.9460 -1.3537 -1.1323
H -4.5109 -1.1827 1.8820
H -5.7854 -0.3719 0.9878
H -4.1108 0.9197 -0.2980
H -3.8983 1.1930 1.4237
H -2.0325 -0.4030 1.4840